Reaction enthalpies from bond strengths (calculated, isolated molecules, 298.15 K, bond dissociation enthalpies in kcal/mol, ±0.5 kcal/mol)

CSC1(C#N)CCCO1 + C (methane) → CC#N (acetonitrile) + CSC1CCCO1; broken C-C in CSC1(C#N)CCCO1 109.1, C-H in C (methane) 104.7; formed C-C in CC#N (acetonitrile) 122.3, C-H in CSC1CCCO1 91.8; ΔH 213.8 - 214.1 = -0.3 kcal/mol

O=C(O)C1CC(Br)CO1 + Cl (hydrogen chloride) → O=C(O)C1CC(Cl)(Br)CO1 + [H][H] (hydrogen); broken C-H in O=C(O)C1CC(Br)CO1 98.5, Cl-H in Cl (hydrogen chloride) 103.0; formed C-Cl in O=C(O)C1CC(Cl)(Br)CO1 79.5, H-H in [H][H] (hydrogen) 104.1; ΔH 201.5 - 183.6 = 17.9 kcal/mol

C1=CC(Cc2ccccc2)C=CO1 + F (hydrogen fluoride) → Fc1ccccc1 (fluorobenzene) + CC1C=COC=C1; broken C-C in C1=CC(Cc2ccccc2)C=CO1 104.0, F-H in F (hydrogen fluoride) 136.3; formed C-F in Fc1ccccc1 (fluorobenzene) 126.6, C-H in CC1C=COC=C1 102.2; ΔH 240.3 - 228.8 = 11.5 kcal/mol